Calculated electron affinities of radicals (isolated molecules, 298.15 K, from a machine-learned potential, ±0.02 eV)

radical	anion	electron affinity (eV)
CS[C](N)C(=O)OCCc1ccccc1	CS[C-](N)C(=O)OCCc1ccccc1	1.450
[CH2]C(=O)OC(=O)CCC#N	[CH2-]C(=O)OC(=O)CCC#N	2.812
CC(=O)OC(=O)[CH]CC#N	CC(=O)OC(=O)[CH-]CC#N	2.936
CC(=O)OC(=O)C[CH]C#N	CC(=O)OC(=O)C[CH-]C#N	2.189
[C]#CCC1C=CCCC1	[C-]#CCC1C=CCCC1	2.940
[CH2]C(=O)N=CS(C)=O	[CH2-]C(=O)N=CS(C)=O	2.762
[CH2]S(=O)C=NC(C)=O	[CH2-]S(=O)C=NC(C)=O	2.448
C=CC1CCCC(C(F)(F)F)C1C[O]	C=CC1CCCC(C(F)(F)F)C1C[O-]	2.393